## Calculated isomers (isolated molecules, 298.15 K)

### C11H11F3O2 (±3 kJ/mol)

isomer	ΔH relative to the lowest isomer listed (kJ/mol)
CC(=O)OCCc1ccc(C(F)(F)F)cc1	0
C=C[C@H](OC/C=C/c1ccco1)C(F)(F)F	258
C=C[C@H](OC/C=C/C(F)(F)F)c1ccco1	276

### C4H9NO (±0.7 kJ/mol)

isomer	ΔH relative to the lowest isomer listed (kJ/mol)
CC/C=N/CO	0
CC/C=N\CO	12

### C6H11O2P (±0.8 kJ/mol)

isomer	ΔH relative to the lowest isomer listed (kJ/mol)
COC(=O)/C=C\P(C)C	3
COC(=O)/C=C/P(C)C	0

### C12H20ClNSi (±3 kJ/mol)

isomer	ΔH relative to the lowest isomer listed (kJ/mol)
C[Si](C)(C)[C@H](Cl)CCc1ccc(N)cc1	0
C[Si](C)(C)[C@H](CN)Cc1ccc(Cl)cc1	37

### C12H11NO2 (±1 kJ/mol)

isomer	ΔH relative to the lowest isomer listed (kJ/mol)
C=CC(=C)/C=C/c1ccc([N+](=O)[O-])cc1	0
C=CC(=C)/C=C\c1ccc([N+](=O)[O-])cc1	10

### C8H7N5O5S2 (±4 kJ/mol)

isomer	ΔH relative to the lowest isomer listed (kJ/mol)
C[C@H](N)OC(=O)c1nnc(Oc2cc([N+](=O)[O-])ns2)s1	0
CC(=O)c1c([N+](=O)[O-])c[nH]c1NS(=O)(=O)c1nncs1	6

### C7H12N2O3 (±0.9 kJ/mol)

isomer	ΔH relative to the lowest isomer listed (kJ/mol)
CN(C)CC(=O)/C=C(/O)C(N)=O	13
CN(C)CC(=O)/C=C(\O)C(N)=O	0

### C18H23FN2O2 (±1.4 kJ/mol)

isomer	ΔH relative to the lowest isomer listed (kJ/mol)
N[C@H](C[C@H](O)C1CCCCC1)Oc1cnc2c(F)cccc2c1	11
N[C@H](C[C@@H](O)C1CCCCC1)Oc1cnc2c(F)cccc2c1	0